Computed conformers (gas phase, atoms numbered as in the SMILES, hydrogens last, machine-learned potential, ±0.4 kJ/mol)

**CCO[C@@]1(C(=O)Nc2ccncc2)CSC[C@H]1S(N)(=O)=O**

| conformer | shape | relative energy (kJ/mol) |
| --- | --- | --- |
| 1 | C1-C2-O3-C4 165°; C2-O3-C4-C5 -77°; O3-C4-C5-O6 158°; C4-C5-N7-C8 -165°; C5-N7-C8-C9 161° | 0.00 |
| 2 | C1-C2-O3-C4 169°; C2-O3-C4-C5 -87°; O3-C4-C5-O6 176°; C4-C5-N7-C8 -173°; C5-N7-C8-C9 162°; hydrogen bond N7-H···O3 2.10 Å | 1.25 |
| 3 | C1-C2-O3-C4 -111°; C2-O3-C4-C5 -69°; O3-C4-C5-O6 156°; C4-C5-N7-C8 -167°; C5-N7-C8-C9 164° | 5.88 |
| 4 | C1-C2-O3-C4 170°; C2-O3-C4-C5 54°; O3-C4-C5-O6 -128°; C4-C5-N7-C8 -178°; C5-N7-C8-C9 172° | 10.66 |

**CCO[C@@]1(C(=O)Nc2nnc[nH]2)[C@@H](C)COCC[C@]1(C)CO**

| conformer | shape | relative energy (kJ/mol) |
| --- | --- | --- |
| 1 | C1-C2-O3-C4 167°; C2-O3-C4-C5 -60°; O3-C4-C5-O6 141°; C4-C5-N7-C8 180°; C5-N7-C8-N9 179°; hydrogen bond N7-H···O22 1.95 Å; hydrogen bond N12-H···O6 2.05 Å; hydrogen bond O22-H···O3 1.93 Å | 0.00 |
| 2 | C1-C2-O3-C4 165°; C2-O3-C4-C5 -78°; O3-C4-C5-O6 169°; C4-C5-N7-C8 -177°; C5-N7-C8-N9 178°; hydrogen bond N12-H···O6 2.07 Å | 6.29 |
| 3 | C1-C2-O3-C4 -129°; C2-O3-C4-C5 50°; O3-C4-C5-O6 -8°; C4-C5-N7-C8 177°; C5-N7-C8-N9 -174°; hydrogen bond N7-H···O22 1.89 Å; hydrogen bond N12-H···O6 2.07 Å | 27.47 |
| 4 | C1-C2-O3-C4 -164°; C2-O3-C4-C5 -154°; O3-C4-C5-O6 168°; C4-C5-N7-C8 -174°; C5-N7-C8-N9 179°; hydrogen bond N12-H···O6 2.07 Å | 31.18 |

**CCO[C@@]1(C(=O)Nc2nnc[nH]2)[C@H](C)COCC[C@@]1(C)CO**

| conformer | shape | relative energy (kJ/mol) |
| --- | --- | --- |
| 1 | C1-C2-O3-C4 110°; C2-O3-C4-C5 -162°; O3-C4-C5-O6 174°; C4-C5-N7-C8 178°; C5-N7-C8-N9 -178°; hydrogen bond N12-H···O6 2.06 Å | 0.00 |
| 2 | C1-C2-O3-C4 -159°; C2-O3-C4-C5 69°; O3-C4-C5-O6 -173°; C4-C5-N7-C8 173°; C5-N7-C8-N9 -176°; hydrogen bond N12-H···O6 2.07 Å | 4.80 |
| 3 | C1-C2-O3-C4 139°; C2-O3-C4-C5 -48°; O3-C4-C5-O6 141°; C4-C5-N7-C8 -173°; C5-N7-C8-N9 172°; hydrogen bond N7-H···O22 1.85 Å; hydrogen bond N12-H···O6 2.06 Å | 9.05 |
| 4 | C1-C2-O3-C4 -151°; C2-O3-C4-C5 -34°; O3-C4-C5-O6 -9°; C4-C5-N7-C8 176°; C5-N7-C8-N9 -177°; hydrogen bond N7-H···O16 1.77 Å; hydrogen bond N12-H···O6 2.04 Å | 10.96 |
| 5 | C1-C2-O3-C4 61°; C2-O3-C4-C5 169°; O3-C4-C5-O6 164°; C4-C5-N7-C8 -180°; C5-N7-C8-N9 180°; hydrogen bond N12-H···O6 2.06 Å | 15.00 |

**CCO[C@@]1(C(=O)OC)C[C@@H](C)[C@@H](NO)[C@@H](SC)N1**

| conformer | shape | relative energy (kJ/mol) |
| --- | --- | --- |
| 1 | C1-C2-O3-C4 166°; C2-O3-C4-C5 56°; O3-C4-C5-O6 83°; C4-C5-O7-C8 176°; C10-C12-N13-O14 -153°; O3 on C4 equatorial; C5 on C4 axial; C11 on C10 equatorial; N13 on C12 axial; S16 on C15 equatorial | 0.00 |
| 2 | C1-C2-O3-C4 -176°; C2-O3-C4-C5 63°; O3-C4-C5-O6 -99°; C4-C5-O7-C8 -176°; C10-C12-N13-O14 66°; O3 on C4 equatorial; C5 on C4 axial; C11 on C10 equatorial; N13 on C12 axial; S16 on C15 equatorial; hydrogen bond O14-H···N18 2.03 Å | 5.64 |
| 3 | C1-C2-O3-C4 -175°; C2-O3-C4-C5 64°; O3-C4-C5-O6 -105°; C4-C5-O7-C8 -177°; C10-C12-N13-O14 -67°; O3 on C4 equatorial; C5 on C4 axial; C11 on C10 equatorial; N13 on C12 axial; S16 on C15 equatorial | 9.27 |
| 4 | C1-C2-O3-C4 171°; C2-O3-C4-C5 53°; O3-C4-C5-O6 -121°; C4-C5-O7-C8 -179°; C10-C12-N13-O14 69°; O3 on C4 equatorial; C5 on C4 axial; C11 on C10 equatorial; N13 on C12 axial; S16 on C15 equatorial; hydrogen bond N18-H···O14 2.30 Å | 14.83 |
| 5 | C1-C2-O3-C4 -111°; C2-O3-C4-C5 -61°; O3-C4-C5-O6 108°; C4-C5-O7-C8 178°; C10-C12-N13-O14 -69°; O3 on C4 equatorial; C5 on C4 axial; C11 on C10 equatorial; N13 on C12 axial; S16 on C15 equatorial | 16.34 |

**CCO[C@@]1(C(=O)OC)C[C@@H](SC)S1**

| conformer | shape | relative energy (kJ/mol) |
| --- | --- | --- |
| 1 | C1-C2-O3-C4 157°; C2-O3-C4-C5 75°; O3-C4-C5-O6 134°; C4-C5-O7-C8 -176°; C9-C10-S11-C12 53° | 0.00 |
| 2 | C1-C2-O3-C4 164°; C2-O3-C4-C5 79°; O3-C4-C5-O6 140°; C4-C5-O7-C8 -177°; C9-C10-S11-C12 53° | 0.03 |
| 3 | C1-C2-O3-C4 177°; C2-O3-C4-C5 170°; O3-C4-C5-O6 137°; C4-C5-O7-C8 -176°; C9-C10-S11-C12 173° | 3.99 |
| 4 | C1-C2-O3-C4 112°; C2-O3-C4-C5 178°; O3-C4-C5-O6 139°; C4-C5-O7-C8 -176°; C9-C10-S11-C12 176° | 7.39 |
| 5 | C1-C2-O3-C4 179°; C2-O3-C4-C5 -64°; O3-C4-C5-O6 144°; C4-C5-O7-C8 -175°; C9-C10-S11-C12 179° | 8.91 |

**CCO[C@@]1(C(=O)OC)C[C@H](SC)S1**

| conformer | shape | relative energy (kJ/mol) |
| --- | --- | --- |
| 1 | C1-C2-O3-C4 156°; C2-O3-C4-C5 72°; O3-C4-C5-O6 122°; C4-C5-O7-C8 -178°; C9-C10-S11-C12 -53° | 0.00 |
| 2 | C1-C2-O3-C4 153°; C2-O3-C4-C5 67°; O3-C4-C5-O6 -30°; C4-C5-O7-C8 176°; C9-C10-S11-C12 -52° | 1.20 |
| 3 | C1-C2-O3-C4 163°; C2-O3-C4-C5 63°; O3-C4-C5-O6 -71°; C4-C5-O7-C8 -179°; C9-C10-S11-C12 -176° | 5.58 |
| 4 | C1-C2-O3-C4 163°; C2-O3-C4-C5 72°; O3-C4-C5-O6 108°; C4-C5-O7-C8 -180°; C9-C10-S11-C12 -170° | 7.06 |
| 5 | C1-C2-O3-C4 167°; C2-O3-C4-C5 66°; O3-C4-C5-O6 97°; C4-C5-O7-C8 180°; C9-C10-S11-C12 81° | 9.55 |